Computed positions (Å), molecules relaxed and distorted. Atoms in the order of the SMILES, hydrogens last

**CO[C@](O)(CBr)[S@](C)=O**

Relaxed:
Positions:
C1 1.187 0.579 1.732
O2 0.673 0.522 0.403
C3 -0.502 -0.204 0.277
O4 -1.542 0.305 1.019
C5 -0.380 -1.673 0.634
Br6 1.058 -2.530 -0.337
S7 -1.099 -0.029 -1.519
C8 0.353 0.700 -2.262
O9 -2.107 1.068 -1.377
H10 1.978 1.321 1.714
H11 0.411 0.885 2.431
H12 1.608 -0.383 2.029
H13 -2.016 0.928 0.426
H14 -0.175 -1.796 1.693
H15 -1.297 -2.191 0.374
H16 0.610 1.606 -1.722
H17 0.074 0.916 -3.290
H18 1.165 -0.022 -2.224

122.6 kcal/mol higher:
Positions:
C1 1.342 0.614 1.834
O2 0.612 0.550 0.418
C3 -0.403 -0.390 0.264
O4 -1.430 0.337 1.017
C5 -0.583 -1.674 0.838
Br6 1.121 -2.451 -0.377
S7 -1.228 -0.060 -1.493
C8 0.423 0.654 -2.208
O9 -2.106 1.109 -1.302
H10 1.999 1.297 1.635
H11 0.547 0.872 2.604
H12 1.729 -0.302 2.100
H13 -1.941 0.883 0.498
H14 -0.165 -1.810 1.631
H15 -1.551 -2.047 0.299
H16 0.571 1.423 -1.766
H17 -0.035 0.923 -3.315
H18 1.334 0.110 -2.276

**C[C@H](C=O)OO**

Relaxed:
Positions:
C1 0.782 1.287 -0.204
C2 -0.285 0.230 0.016
C3 0.211 -0.829 0.975
O4 0.308 -1.999 0.695
O5 -0.579 -0.307 -1.251
O6 -1.682 -1.226 -1.077
H7 1.065 1.740 0.745
H8 0.401 2.063 -0.861
H9 1.665 0.842 -0.659
H10 -1.186 0.676 0.454
H11 0.492 -0.460 1.977
H12 -1.192 -2.017 -0.809

137.4 kcal/mol higher:
Positions:
C1 0.551 1.397 -0.303
C2 -0.331 0.311 0.028
C3 0.138 -0.628 1.000
O4 0.247 -1.853 0.624
O5 -0.653 -0.478 -1.169
O6 -1.525 -1.246 -1.023
H7 1.055 1.774 0.746
H8 0.356 2.036 -0.778
H9 1.483 0.934 -0.539
H10 -1.073 0.740 0.404
H11 0.523 -0.313 2.131
H12 -1.078 -2.016 -0.794